Isomers of C16H28N4OS (computed, isolated molecules, 298.15 K, from a machine-learned potential, ±0.9 kcal/mol)

isomer: relative enthalpy (kcal/mol)
- CO[C@@H]1CSCC[C@@H]1/N=C\[C@@H]1N[C@@H]2CCN[C@@]23CNCC[C@@H]13: 35.0
- CCO[C@@H]1C[C@@]2(CN)CC[C@H](C)[C@H](Cc3cn[nH]n3)[C@@H]2CS1: 22.1
- C[C@@H]1CCN[C@@H](C(=O)N/C=N/[C@@H]2CCN[C@H]3SCC[C@H]23)CC1: 0.0